A distorted molecule: calculated positions (nm) and forces (kJ/mol/nm, ±9); atoms in the order of the SMILES, hydrogens last

Nc1ccc(CC(=O)C[C@@H](O)C(F)(F)F)cc1:

Energy above the relaxed shape: 644.6 kJ/mol

{"atoms": ["N", "C", "C", "C", "C", "C", "C", "O", "C", "C", "O", "C", "F", "F", "F", "C", "C", "H", "H", "H", "H", "H", "H", "H", "H", "H", "H", "H", "H"],
 "positions": [[-0.032, -0.3869, -0.2759], [0.0045, -0.2915, -0.1764], [-0.026, -0.2981, -0.045], [0.0115, -0.2259, 0.0448], [0.1173, -0.1019, 0.0192], [0.1661, -0.0206, 0.1379], [0.0521, 0.0819, 0.1762], [-0.0019, 0.0759, 0.2809], [0.0081, 0.183, 0.0766], [-0.1274, 0.2397, 0.1224], [-0.1196, 0.298, 0.2384], [-0.1634, 0.3654, 0.0125], [-0.2778, 0.4039, 0.0582], [-0.08, 0.4532, 0.0009], [-0.183, 0.2931, -0.0836], [0.1556, -0.1041, -0.0976], [0.1089, -0.1884, -0.209], [-0.045, -0.3444, -0.3656], [-0.1163, -0.425, -0.2651], [-0.0965, -0.3781, -0.0137], [0.0011, -0.2314, 0.1637], [0.2025, -0.0748, 0.2158], [0.2411, 0.0458, 0.0818], [0.0028, 0.1557, -0.0328], [0.0936, 0.2589, 0.0662], [-0.2098, 0.1731, 0.1083], [-0.0818, 0.2312, 0.3093], [0.224, -0.0194, -0.1445], [0.1492, -0.1813, -0.3231]],
 "forces": [[3082.0, 2326.0, 44.0], [4566.0, 2894.0, -4753.0], [-5675.0, -7782.0, -3817.0], [6504.0, 9969.0, 10590.0], [-5229.0, -4391.0, 8709.0], [-1489.0, 3768.0, -4664.0], [2134.0, -1831.0, -2539.0], [-904.0, -606.0, 2950.0], [584.0, 885.0, -1845.0], [2021.0, 2534.0, -4037.0], [893.0, 156.0, 6018.0], [-1048.0, -6814.0, 8765.0], [-2453.0, 2569.0, 351.0], [3471.0, 4451.0, -1122.0], [-976.0, -2425.0, -7977.0], [3859.0, 2222.0, -11591.0], [-2022.0, -2227.0, -457.0], [780.0, 506.0, -474.0], [-3925.0, -2132.0, 1461.0], [384.0, 188.0, -381.0], [-543.0, -445.0, -2823.0], [962.0, -1323.0, 2131.0], [-302.0, -823.0, 1370.0], [-14.0, -710.0, 1236.0], [-1259.0, -413.0, 742.0], [-470.0, -762.0, -121.0], [-1204.0, 1737.0, -2172.0], [-837.0, -1552.0, 1338.0], [-890.0, 30.0, 3070.0]]}